Distorted molecules, computed forces (eV/Å, ±0.009) and positions (Å). Atoms in the order of the SMILES, hydrogens last

# Cc1nccc(C2CCC2)n1

Energy above the relaxed shape: 3.763 eV

Forces:
C1 -4.213 3.540 1.316
C2 -5.705 -2.163 -7.956
N3 2.362 -0.729 -0.578
C4 3.107 0.273 4.261
C5 -2.702 0.914 -2.495
C6 1.687 -3.505 -1.222
C7 -0.112 7.695 2.880
C8 0.029 -7.715 0.988
C9 0.880 -3.105 -1.772
C10 -0.935 4.178 -0.778
N11 2.870 1.772 6.212
H12 1.257 -2.636 0.610
H13 1.154 -0.287 0.787
H14 1.860 0.903 -1.746
H15 -2.431 1.552 -0.243
H16 0.234 -0.494 -0.829
H17 0.714 -2.276 -2.022
H18 0.367 1.691 0.155
H19 0.752 1.009 0.172
H20 -1.800 0.456 1.134
H21 0.588 1.015 1.692
H22 0.718 -0.195 0.183
H23 -0.681 -1.896 -0.750

Positions:
C1 -0.878 -0.928 -3.112
C2 -1.042 -0.002 -1.815
N3 -2.252 0.807 -1.938
C4 -2.420 1.521 -0.914
C5 -1.519 1.476 0.374
C6 -0.554 0.588 0.280
C7 0.454 0.224 1.253
C8 0.657 -1.013 1.860
C9 2.190 -0.727 2.038
C10 2.012 0.319 1.013
N11 -0.369 -0.309 -0.872
H12 -0.506 -1.829 -2.844
H13 -1.890 -0.972 -3.622
H14 -0.306 -0.365 -3.749
H15 -3.060 2.314 -0.878
H16 -1.723 2.118 1.252
H17 0.229 1.093 2.179
H18 0.539 -1.942 1.177
H19 -0.025 -1.420 2.646
H20 3.023 -1.441 1.649
H21 2.409 -0.457 3.013
H22 2.124 0.023 -0.029
H23 2.466 1.372 1.236

# c1coc(C[SiH2]C2CC2)c1

Energy above the relaxed shape: 3.546 eV

Forces:
C1 0.155 3.867 10.403
C2 2.626 0.259 -6.353
O3 2.159 0.818 -0.971
C4 -6.387 -4.030 -1.411
C5 -4.646 -0.024 6.769
Si6 0.801 -1.502 2.597
C7 -0.882 1.807 0.417
C8 3.655 -1.347 -2.491
C9 -3.158 -1.704 3.553
C10 4.127 -1.634 -9.918
H11 -0.547 -0.270 -0.431
H12 -0.732 0.837 4.875
H13 2.826 0.272 0.311
H14 2.227 0.632 -6.427
H15 -0.486 -0.367 -0.981
H16 0.588 0.548 -1.021
H17 0.599 0.195 -0.432
H18 -2.372 -0.162 -0.173
H19 -1.395 1.288 1.178
H20 2.073 1.109 -1.918
H21 0.899 -0.755 -0.320
H22 -2.129 0.160 2.744

Positions:
C1 0.550 2.882 0.409
C2 -0.385 2.372 1.399
O3 -1.154 1.409 0.808
C4 -0.577 1.370 -0.463
C5 -1.291 0.429 -1.414
Si6 -1.162 -1.294 -0.797
C7 0.640 -1.778 -0.467
C8 1.243 -1.077 0.843
C9 1.054 -2.542 0.694
C10 0.249 2.332 -0.695
H11 1.332 3.593 0.702
H12 -0.471 2.572 2.348
H13 -2.516 0.546 -1.443
H14 -1.060 0.426 -2.338
H15 -1.740 -2.316 -1.616
H16 -1.893 -1.549 0.565
H17 1.261 -1.853 -1.329
H18 2.372 -0.790 0.845
H19 0.620 -0.567 1.477
H20 0.200 -3.030 1.412
H21 1.929 -3.121 0.700
H22 0.920 2.355 -1.723

# CSc1cccc(P(C)C)c1

Energy above the relaxed shape: 10.054 eV

Forces:
C1 -3.821 -20.657 -27.110
S2 0.101 -0.124 2.315
C3 8.588 -1.168 5.502
C4 2.539 1.249 -11.147
C5 11.800 -4.221 16.482
C6 -0.596 0.336 -2.609
C7 -1.784 -0.093 3.147
P8 2.190 -2.327 -2.699
C9 -6.856 -1.893 4.163
C10 0.504 2.890 -1.194
C11 -0.537 -0.845 -5.335
H12 3.379 15.870 24.212
H13 -2.067 0.942 1.553
H14 1.044 3.718 -0.278
H15 -0.446 -0.766 1.934
H16 -18.202 4.423 -7.763
H17 -0.025 0.383 0.150
H18 1.892 2.252 -0.835
H19 2.882 0.322 0.842
H20 0.148 0.819 -2.732
H21 -0.252 0.044 -0.050
H22 -0.360 -0.524 1.191
H23 -0.094 -1.039 0.181
H24 -0.027 0.409 0.082

Positions:
C1 3.429 -0.248 -1.874
S2 2.028 0.174 -3.134
C3 0.572 0.119 -1.988
C4 -0.603 0.437 -2.384
C5 -1.648 0.769 -1.792
C6 -1.517 0.473 -0.321
C7 -0.290 0.072 0.220
P8 -0.179 -0.318 2.113
C9 -0.614 1.260 2.682
C10 -1.585 -1.563 2.364
C11 0.863 0.011 -0.473
H12 3.526 0.156 -1.225
H13 4.389 -0.446 -2.549
H14 3.109 -1.490 -1.623
H15 -0.563 0.681 -3.549
H16 -2.394 0.932 -2.096
H17 -2.418 0.389 0.271
H18 0.013 2.039 2.536
H19 -1.784 1.436 2.338
H20 -0.701 1.071 3.896
H21 -1.334 -2.433 1.768
H22 -1.550 -1.742 3.401
H23 -2.470 -0.974 2.057
H24 1.776 -0.421 -0.090

# O=C(NB(O)O)Nc1ccccc1

Energy above the relaxed shape: 2.167 eV

Forces:
O1 0.160 0.957 -0.043
C2 -0.205 -0.421 0.931
N3 3.048 1.378 2.941
B4 -0.927 1.194 -1.154
O5 14.840 -6.965 7.000
O6 -1.557 -0.183 -0.644
N7 0.938 -3.822 -0.618
C8 0.668 1.958 1.962
C9 -0.656 0.635 -2.132
C10 0.224 -0.180 0.470
C11 0.144 -0.947 1.071
C12 -0.563 3.424 -1.441
C13 0.783 -5.685 0.636
H14 -0.282 -0.613 -0.694
H15 -14.047 5.035 -7.273
H16 0.468 0.523 0.595
H17 -2.462 1.632 -1.515
H18 -0.077 0.144 1.391
H19 -0.059 0.454 -0.706
H20 -0.061 -0.052 -0.248
H21 0.071 -0.201 0.709
H22 -0.449 1.737 -1.240

Positions:
O1 -0.884 2.820 0.935
C2 -0.467 1.733 0.581
N3 0.685 1.186 1.003
B4 1.568 1.864 2.042
O5 1.197 3.136 2.499
O6 2.761 1.253 2.353
N7 -1.235 0.945 -0.170
C8 -0.943 -0.368 -0.764
C9 -0.580 -1.443 0.116
C10 -0.319 -2.685 -0.405
C11 -0.353 -2.860 -1.804
C12 -0.684 -1.835 -2.616
C13 -0.950 -0.450 -2.121
H14 1.016 0.286 0.751
H15 0.530 3.371 2.145
H16 3.292 1.787 2.919
H17 -1.885 1.447 -0.642
H18 -0.564 -1.246 1.142
H19 -0.093 -3.506 0.298
H20 -0.118 -3.838 -2.191
H21 -0.714 -1.942 -3.713
H22 -1.187 0.295 -2.784